## Computed isomers (gas phase, 298.15 K)

### C9H15NO4S (±0.7 kcal/mol)

isomer: ΔH relative to the lowest isomer listed (kcal/mol)
- CC(=O)N[C@H]1CCC(=O)[C@H](S(C)(=O)=O)C1: 0.0
- CS[C@H]1OCC[C@]2(NC(C)=O)OCO[C@H]12: 18.6

### C12H13FO3S (±0.3 kcal/mol)

- C=C(CO/C=C/S(C)(=O)=O)c1ccc(F)cc1: 0.0
- C=C(CO/C=C\S(C)(=O)=O)c1ccc(F)cc1: 2.4